Vibrations of CC(C)/C(=C/B(O)O)C1CC1, C8H15BO2 (calculated, gas phase, harmonic)

Frequencies (harmonic, cm-1): 9, 36, 87, 120, 142, 190, 223, 238, 259, 264, 312, 334, 365, 446, 509, 531, 570, 573, 664, 678, 707, 795, 840, 846, 869, 896, 915, 936, 949, 977, 1016, 1020, 1044, 1048, 1072, 1116, 1143, 1155, 1195, 1207, 1212, 1243, 1314, 1348, 1356, 1392, 1400, 1418, 1426, 1458, 1478, 1492, 1496, 1508, 1513, 1517, 1666, 3030, 3035, 3059, 3090, 3107, 3111, 3113, 3119, 3147, 3151, 3230, 3232, 3246, 3850, 3898
Zero-point energy: 141.5 kcal/mol
Entropy at 298.15 K (vibrations below 60 cm^-1 counted as 60): 458.3 J/(mol K)
Rotational constants (GHz): 1.301, 0.765, 0.559